**Computed conformers of CO/C(C)=N/CC=O (isolated molecules, atoms numbered as in the SMILES, hydrogens last, ±0.4 kJ/mol)**

| conformer | shape | ΔE (kJ/mol) |
| --- | --- | --- |
| 1 | C1-O2-C3-C4 177°; C3-N5-C6-C7 -71°; N5-C6-C7-O8 13° | 0.00 |
| 2 | C1-O2-C3-C4 180°; C3-N5-C6-C7 179°; N5-C6-C7-O8 0° | 9.96 |

17
CO/C(C)=N/CC=O conformer 1, 0.00 kJ/mol
C -1.331 0.933 -2.113
O -1.459 1.023 -0.696
C -0.634 0.235 0.016
C -0.819 0.480 1.480
N 0.151 -0.566 -0.580
C 1.061 -1.355 0.202
C 2.197 -0.576 0.820
O 2.248 0.626 0.891
H -2.046 1.645 -2.512
H -0.319 1.187 -2.419
H -1.557 -0.074 -2.454
H -0.442 -0.345 2.078
H -0.275 1.380 1.758
H -1.874 0.631 1.692
H 1.508 -2.124 -0.431
H 0.583 -1.897 1.031
H 3.006 -1.203 1.238

17
CO/C(C)=N/CC=O conformer 2, 9.96 kJ/mol
C 1.746 -1.891 -0.333
O 1.001 -1.523 0.830
C 0.165 -0.483 0.669
C -0.575 -0.165 1.932
N 0.074 0.102 -0.452
C -0.839 1.206 -0.554
C -0.847 1.836 -1.925
O -0.187 1.485 -2.865
H 2.360 -2.730 -0.028
H 1.073 -2.171 -1.140
H 2.360 -1.059 -0.668
H -0.280 -0.844 2.725
H -1.649 -0.248 1.770
H -0.368 0.859 2.241
H -0.612 2.015 0.154
H -1.879 0.917 -0.345
H -1.543 2.694 -2.009